Computed conformers (isolated molecules, atoms numbered as in the SMILES, hydrogens last, from a machine-learned potential, ±0.4 kJ/mol)

**NCc1cc(F)ccn1**

conformer: shape | energy above the lowest (kJ/mol)
1: H10-N1-C2-C3 74°; N1-C2-C3-C4 18° | 0.00
2: H10-N1-C2-C3 -56°; N1-C2-C3-C4 -180° | 2.33
3: H10-N1-C2-C3 174°; N1-C2-C3-C4 60° | 12.36

**NCc1cc(N)ccn1**

1: H10-N1-C2-C3 51°; N1-C2-C3-C4 131°; C4-C5-N6-H15 160° | 0.00
2: H10-N1-C2-C3 -169°; N1-C2-C3-C4 20°; C4-C5-N6-H15 -159° | 1.80
3: H10-N1-C2-C3 -63°; N1-C2-C3-C4 83°; C4-C5-N6-H15 160° | 13.55

**NCc1cc([N+](=O)[O-])ccn1**

1: H12-N1-C2-C3 -76°; N1-C2-C3-C4 -16°; C4-C5-N6-O7 4° | 0.00
2: H12-N1-C2-C3 64°; N1-C2-C3-C4 -129°; C4-C5-N6-O7 180° | 0.74